Geometry (computed, isolated molecules, Å, at the energy minimum)

35
C15H19P
C -4.9180 -2.1986 -2.3344
H 2.3835 3.1192 0.6251
H 0.9201 -0.2305 -0.5331
H 0.8219 0.5067 2.3348
H -4.1143 -1.0858 -4.8784
P -3.2099 -2.3883 -2.9915
C -0.7891 0.5890 -1.4184
C -3.5622 -2.0195 -4.7594
C 4.0822 0.9374 3.1179
C -1.3666 -0.6701 -1.8366
H -1.3424 1.4931 -1.6528
C 2.7878 0.4789 5.0976
H -4.1491 -2.8334 -5.1851
H -2.6255 -1.9514 -5.3098
H 0.6871 0.1688 4.7744
H -5.5405 -3.0092 -2.7131
C 4.0085 0.7579 4.4965
C 2.9415 0.8417 2.3252
H -3.0944 0.1198 -2.7325
C 1.7183 0.5671 2.9392
C 0.9531 1.9462 -0.3368
C 1.6413 0.3828 4.3137
C 3.0151 1.0251 0.8252
H 5.0360 1.1537 2.6536
H 2.7274 0.3416 6.1679
H -0.8082 -1.5704 -1.5977
C 2.0977 2.1110 0.3487
H -5.3622 -1.2458 -2.6271
H 4.9033 0.8383 5.0977
C 0.3846 0.6840 -0.7610
H 2.7823 0.0809 0.3328
H -4.8985 -2.2633 -1.2478
H 0.3821 2.8314 -0.5947
H 4.0419 1.2760 0.5536
C -2.5346 -0.7843 -2.4937
SMILES: CP(C)/C=C/C=C/C=C\Cc1ccccc1

22
C8H12ClP
C 0.7215 0.5422 -0.4374
C 2.6906 -0.0297 -2.3152
P 2.2936 -0.3513 -0.5480
C -0.3808 -0.0143 0.0953
C -2.7824 0.1834 0.7426
C -1.6465 0.6823 0.2089
H 3.7164 -0.3413 -2.5114
H 3.1969 0.9776 1.2759
Cl -4.3564 -3.1075 2.4774
H 3.2495 1.8993 -0.2409
H 4.4327 0.6139 0.0696
H -2.1138 -1.8324 1.3030
H 2.0296 -0.6167 -2.9504
H -3.6575 0.8221 0.7658
C -4.1176 -1.5411 1.8083
H -1.6668 1.6973 -0.1700
C 3.3942 0.9148 0.2071
H 2.5876 1.0260 -2.5707
H -0.3159 -1.0331 0.4600
H -4.9958 -0.9137 1.8398
C -2.9472 -1.1438 1.2972
H 0.6682 1.5660 -0.8070
SMILES: CP(C)/C=C/C=C\C=C\Cl